# Conformers (computed, gas phase, atoms numbered as in the SMILES, hydrogens last, ±0.1 kcal/mol)

## O=C(OCC(F)(F)F)[C@@H](O)c1ccccc1

{"conformer": "1", "shape": "O1-C2-O3-C4 -4°; C2-O3-C4-C5 -179°; O3-C4-C5-F6 179°; O1-C2-C9-O10 -12°; C2-C9-O10-H20 8°; hydrogen bond O10-H···O1 2.07 Å", "energy_above_the_lowest_kcal_per_mol": 0.00}
{"conformer": "2", "shape": "O1-C2-O3-C4 -3°; C2-O3-C4-C5 173°; O3-C4-C5-F6 -61°; O1-C2-C9-O10 -13°; C2-C9-O10-H20 9°; hydrogen bond O10-H···O1 2.07 Å", "energy_above_the_lowest_kcal_per_mol": 0.01}
{"conformer": "3", "shape": "O1-C2-O3-C4 -8°; C2-O3-C4-C5 -100°; O3-C4-C5-F6 58°; O1-C2-C9-O10 -12°; C2-C9-O10-H20 8°; hydrogen bond O10-H···O1 2.07 Å", "energy_above_the_lowest_kcal_per_mol": 0.22}
{"conformer": "4", "shape": "O1-C2-O3-C4 -1°; C2-O3-C4-C5 108°; O3-C4-C5-F6 60°; O1-C2-C9-O10 -9°; C2-C9-O10-H20 3°; hydrogen bond O10-H···O1 2.06 Å", "energy_above_the_lowest_kcal_per_mol": 0.23}

## COCCC(=N)OCS

{"conformer": "1", "shape": "C1-O2-C3-C4 179°; O2-C3-C4-C5 67°; C3-C4-C5-N6 -25°; C4-C5-O7-C8 177°; C5-O7-C8-S9 79°; hydrogen bond N6-H···O2 2.17 Å", "energy_above_the_lowest_kcal_per_mol": 0.00}
{"conformer": "2", "shape": "C1-O2-C3-C4 -174°; O2-C3-C4-C5 65°; C3-C4-C5-N6 -107°; C4-C5-O7-C8 -174°; C5-O7-C8-S9 77°", "energy_above_the_lowest_kcal_per_mol": 0.31}
{"conformer": "3", "shape": "C1-O2-C3-C4 180°; O2-C3-C4-C5 179°; C3-C4-C5-N6 106°; C4-C5-O7-C8 176°; C5-O7-C8-S9 -78°", "energy_above_the_lowest_kcal_per_mol": 0.95}
{"conformer": "4", "shape": "C1-O2-C3-C4 71°; O2-C3-C4-C5 61°; C3-C4-C5-N6 -17°; C4-C5-O7-C8 179°; C5-O7-C8-S9 78°; hydrogen bond N6-H···O2 2.18 Å", "energy_above_the_lowest_kcal_per_mol": 1.05}
{"conformer": "5", "shape": "C1-O2-C3-C4 -78°; O2-C3-C4-C5 -177°; C3-C4-C5-N6 110°; C4-C5-O7-C8 179°; C5-O7-C8-S9 78°", "energy_above_the_lowest_kcal_per_mol": 2.26}

## FC(F)(F)N1CC[C@@H](Br)C1

{"conformer": "1", "shape": "F1-C2-N5-C6 179°", "energy_above_the_lowest_kcal_per_mol": 0.00}
{"conformer": "2", "shape": "F1-C2-N5-C6 -179°", "energy_above_the_lowest_kcal_per_mol": 0.50}

17
FC(F)(F)N1CC[C@@H](Br)C1 conformer 1, 0.00 kcal/mol
F -1.71 2.36 0.37
C -1.32 1.26 1.01
F -2.40 0.45 1.05
F -1.05 1.58 2.27
N -0.20 0.70 0.39
C 0.32 -0.52 1.02
C 1.42 -0.91 0.04
C 0.86 -0.48 -1.33
Br 0.40 -2.00 -2.45
C -0.39 0.36 -1.03
H -0.45 -1.30 1.08
H 0.69 -0.30 2.02
H 1.67 -1.96 0.07
H 2.32 -0.33 0.24
H 1.59 0.07 -1.92
H -1.29 -0.23 -1.18
H -0.44 1.26 -1.63

17
FC(F)(F)N1CC[C@@H](Br)C1 conformer 2, 0.50 kcal/mol
F 2.32 0.10 1.65
C 1.04 0.43 1.52
F 0.33 -0.62 2.03
F 0.79 1.46 2.31
N 0.75 0.74 0.19
C -0.64 1.16 -0.06
C -1.43 -0.13 -0.35
C -0.36 -1.13 -0.83
Br -0.67 -1.79 -2.63
C 0.97 -0.36 -0.76
H -1.03 1.73 0.78
H -0.63 1.80 -0.93
H -2.21 0.02 -1.09
H -1.90 -0.51 0.56
H -0.34 -2.02 -0.21
H 1.19 0.08 -1.73
H 1.81 -0.97 -0.46

## C=C(/C=C/B(O)O)[S@@](C)=O

{"conformer": "1", "shape": "C1-C2-C3-C4 170°; C3-C4-B5-O6 -4°; C4-B5-O6-H15 179°; C4-B5-O7-H16 -1°; C1-C2-S8-C9 109°", "energy_above_the_lowest_kcal_per_mol": 0.00}
{"conformer": "2", "shape": "C1-C2-C3-C4 -32°; C3-C4-B5-O6 -179°; C4-B5-O6-H15 180°; C4-B5-O7-H16 -1°; C1-C2-S8-C9 110°", "energy_above_the_lowest_kcal_per_mol": 0.68}
{"conformer": "3", "shape": "C1-C2-C3-C4 -34°; C3-C4-B5-O6 -176°; C4-B5-O6-H15 1°; C4-B5-O7-H16 -179°; C1-C2-S8-C9 117°", "energy_above_the_lowest_kcal_per_mol": 1.37}

19
C=C(/C=C/B(O)O)[S@@](C)=O conformer 1, 0.00 kcal/mol
C 2.13 -1.74 -0.33
C 1.17 -0.93 0.16
C -0.07 -0.66 -0.57
C -1.15 -0.01 -0.09
B -2.42 0.18 -0.98
O -2.40 -0.24 -2.27
O -3.57 0.76 -0.51
S 1.55 -0.19 1.75
C 1.79 1.49 1.13
O 0.35 -0.15 2.61
H 2.02 -2.20 -1.30
H 3.02 -1.95 0.24
H -0.09 -1.05 -1.58
H -1.13 0.33 0.94
H -3.24 -0.09 -2.71
H -3.51 1.01 0.41
H 2.00 2.10 2.00
H 2.64 1.49 0.45
H 0.89 1.83 0.63

19
C=C(/C=C/B(O)O)[S@@](C)=O conformer 2, 0.68 kcal/mol
C -1.54 -1.28 1.46
C -0.81 -0.22 1.11
C -0.46 0.20 -0.25
C -0.26 -0.63 -1.28
B 0.09 -0.14 -2.72
O 0.24 -1.09 -3.69
O 0.27 1.17 -3.07
S -0.27 0.88 2.43
C 1.48 0.45 2.33
O -0.38 2.27 1.90
H -1.76 -1.49 2.50
H -1.93 -1.96 0.71
H -0.35 1.28 -0.35
H -0.35 -1.69 -1.11
H 0.45 -0.70 -4.54
H 0.14 1.79 -2.35
H 1.99 1.09 3.04
H 1.60 -0.59 2.59
H 1.83 0.65 1.32

19
C=C(/C=C/B(O)O)[S@@](C)=O conformer 3, 1.37 kcal/mol
C -2.26 -0.20 -1.03
C -1.27 0.48 -0.45
C 0.16 0.17 -0.52
C 0.68 -1.07 -0.58
B 2.21 -1.31 -0.64
O 2.77 -2.56 -0.79
O 3.05 -0.25 -0.54
S -1.72 1.98 0.43
C -1.18 1.40 2.06
O -0.75 3.03 0.04
H -3.29 0.12 -0.93
H -2.06 -1.08 -1.63
H 0.83 1.03 -0.49
H -0.02 -1.90 -0.57
H 2.12 -3.26 -0.86
H 3.97 -0.51 -0.60
H -1.79 0.55 2.35
H -0.13 1.15 2.01
H -1.34 2.23 2.74

## CC(=N)OCC(F)F

{"conformer": "1", "shape": "C1-C2-O4-C5 177°; C2-O4-C5-C6 79°; O4-C5-C6-F7 177°", "energy_above_the_lowest_kcal_per_mol": 0.00}
{"conformer": "2", "shape": "C1-C2-O4-C5 -178°; C2-O4-C5-C6 176°; O4-C5-C6-F7 -68°", "energy_above_the_lowest_kcal_per_mol": 0.44}
{"conformer": "3", "shape": "C1-C2-O4-C5 -179°; C2-O4-C5-C6 -178°; O4-C5-C6-F7 60°", "energy_above_the_lowest_kcal_per_mol": 1.41}
{"conformer": "4", "shape": "C1-C2-O4-C5 -176°; C2-O4-C5-C6 106°; O4-C5-C6-F7 61°", "energy_above_the_lowest_kcal_per_mol": 2.35}
{"conformer": "5", "shape": "C1-C2-O4-C5 -179°; C2-O4-C5-C6 81°; O4-C5-C6-F7 68°", "energy_above_the_lowest_kcal_per_mol": 4.58}

15
CC(=N)OCC(F)F conformer 1, 0.00 kcal/mol
C -1.40 1.87 0.22
C -0.78 0.58 -0.20
N -0.78 0.04 -1.35
O -0.17 -0.02 0.84
C 0.41 -1.29 0.60
C 1.75 -1.16 -0.09
F 2.26 -2.41 -0.23
F 2.61 -0.46 0.69
H -0.62 2.54 0.60
H -1.92 2.35 -0.60
H -2.10 1.69 1.04
H -1.29 0.61 -2.01
H 0.57 -1.74 1.57
H -0.24 -1.90 -0.02
H 1.70 -0.69 -1.06

15
CC(=N)OCC(F)F conformer 2, 0.44 kcal/mol
C 0.94 -0.10 -2.18
C 0.73 -0.52 -0.76
N 1.32 -1.43 -0.10
O -0.23 0.23 -0.18
C -0.48 -0.06 1.19
C -1.51 0.95 1.64
F -0.97 2.19 1.66
F -1.89 0.64 2.90
H 1.74 -0.68 -2.63
H 0.02 -0.25 -2.74
H 1.18 0.96 -2.22
H 2.01 -1.89 -0.67
H -0.87 -1.07 1.31
H 0.42 0.05 1.78
H -2.40 0.98 1.00

15
CC(=N)OCC(F)F conformer 3, 1.41 kcal/mol
C -0.34 2.33 0.02
C -0.47 0.93 0.52
N -1.08 0.50 1.55
O 0.17 0.08 -0.30
C 0.10 -1.29 0.07
C 0.92 -2.07 -0.92
F 2.21 -1.67 -0.91
F 0.45 -1.90 -2.18
H -0.79 2.41 -0.97
H -0.83 3.03 0.69
H 0.71 2.59 -0.08
H -1.50 1.27 2.05
H 0.50 -1.43 1.08
H -0.93 -1.64 0.06
H 0.89 -3.14 -0.69

15
CC(=N)OCC(F)F conformer 4, 2.35 kcal/mol
C -1.07 -1.62 -1.25
C -0.44 -0.97 -0.06
N 0.17 -1.52 0.91
O -0.61 0.37 -0.12
C 0.00 1.15 0.89
C 1.21 1.86 0.33
F 0.85 2.69 -0.69
F 2.10 0.97 -0.17
H -0.59 -1.25 -2.15
H -0.99 -2.70 -1.20
H -2.12 -1.34 -1.30
H 0.18 -2.52 0.79
H -0.72 1.90 1.21
H 0.30 0.53 1.73
H 1.72 2.46 1.09